## Isomers, calculated (gas phase, 298.15 K)

### C5H8N2O2 (±1.7 kJ/mol)

isomer: ΔH relative to the lowest isomer listed (kJ/mol)
- Nc1cc(CCO)no1: 0
- CN(C)c1cc(O)no1: 39
- NCc1cc(CO)on1: 41
- COc1cc(CN)on1: 60

### C20H38NOP (±1.4 kJ/mol)

- CO[C@@H]1CCN(P(C)C)[C@H]1CC[C@@H]1CCC[C@@H]2CCCC[C@@H]2C1: 0
- CO[C@@H]1CCN(P(C)C)[C@H]1CC[C@@H]1CCC[C@@H]2CCCC[C@H]2C1: 4
- CO[C@@H]1CCN(P(C)C)[C@@H]1CC[C@H]1CCC[C@H]2CCCC[C@H]2C1: 5
- CO[C@@H]1CCN(P(C)C)[C@@H]1CC[C@@H]1CCC[C@@H]2CCCC[C@H]2C1: 5

### C11H20O (±0.9 kJ/mol)

- C=C[C@@H]1CCC[C@H](C(C)(C)C)O1: 0
- C=C[C@@H]1CCC[C@@H](C(C)(C)C)O1: 10

### C8H14O2S (±0.9 kJ/mol)

- CC(=O)C[C@@H]1CC[C@@H]1[S@](C)=O: 0
- CC(=O)C[C@@H]1CC[C@@H]1[S@@](C)=O: 1
- CC(=O)C[C@@H]1CC[C@H]1[S@@](C)=O: 2
- CC(=O)C[C@@H]1CC[C@H]1[S@](C)=O: 3

### C9H9NO (±2 kJ/mol)

- Nc1ccc(C=C=CO)cc1: 0
- OCC=C=Cc1ccncc1: 34
- COC=C=Cc1ccncc1: 69
- CC#CCC(=O)/C=C/CC#N: 87

### C11H17N5O5S2 (±1.4 kJ/mol)

- COC(=O)[C@@](SC)(C(=O)N(C)c1nnns1)[C@H](O)[C@H]1COCN1: 0
- COC(=O)[C@@](SC)(C(=O)N(C)c1nnns1)[C@@H](O)[C@@H]1COCN1: 8
- COC(=O)[C@@](SC)(C(=O)N(C)c1nnns1)[C@@H](O)[C@H]1COCN1: 13
- COC(=O)[C@@](SC)(C(=O)N(C)c1nnns1)[C@H](O)[C@@H]1COCN1: 18